Electron affinities of radicals, computed (gas phase, 298.15 K, ±0.4 kcal/mol):

| radical | anion | electron affinity (kcal/mol) |
| --- | --- | --- |
| CC(C)[CH]C(=O)F | CC(C)[CH-]C(=O)F | 47.8 |